**Calculated bond lengths and angles (isolated molecules, atoms numbered as in the SMILES, hydrogens last)**

N#CCCC(=O)Oc1ccccc1:

bond: length (Å)
N1#C2: 1.156
C2-C3: 1.462
C3-C4: 1.524
C4-C5: 1.505
C5=O6: 1.199
C5-O7: 1.354
O7-C8: 1.397
C8:C9: 1.386
C9:C10: 1.389
C10:C11: 1.392
C11:C12: 1.390
C12:C13: 1.391
C13:C8: 1.384
C3-H14: 1.088
C3-H15: 1.088
C4-H16: 1.090
C4-H17: 1.090
C9-H18: 1.080
C10-H19: 1.080
C11-H20: 1.080
C12-H21: 1.080
C13-H22: 1.080

angle: value (degrees)
N1-C2-C3: 178.7
C2-C3-C4: 111.0
C3-C4-C5: 110.8
C4-C5-O6: 125.4
C4-C5-O7: 109.8
O6-C5-O7: 124.8
C5-O7-C8: 117.7
O7-C8-C9: 120.8
O7-C8-C13: 117.3
C9-C8-C13: 121.9
C8-C9-C10: 118.7
C9-C10-C11: 120.4
C10-C11-C12: 119.9
C11-C12-C13: 120.2

CN(C)c1ccccc1:

bond: length (Å)
C1-N2: 1.448
N2-C3: 1.447
N2-C4: 1.390
C4:C5: 1.405
C5:C6: 1.388
C6:C7: 1.389
C7:C8: 1.389
C8:C9: 1.389
C9:C4: 1.405
C1-H10: 1.086
C1-H11: 1.089
C1-H12: 1.097
C3-H13: 1.097
C3-H14: 1.086
C3-H15: 1.089
C5-H16: 1.079
C6-H17: 1.081
C7-H18: 1.080
C8-H19: 1.081
C9-H20: 1.078

angle: value (degrees)
C1-N2-C3: 115.9
C1-N2-C4: 117.6
C3-N2-C4: 117.6
N2-C4-C5: 121.1
N2-C4-C9: 121.2
C5-C4-C9: 117.7
C4-C5-C6: 120.8
C5-C6-C7: 121.1
C6-C7-C8: 118.5
C7-C8-C9: 121.1
C8-C9-C4: 120.8

COc1ccc(-c2ccccc2)cc1:

bond: length (Å)
C1-O2: 1.414
O2-C3: 1.360
C3:C4: 1.396
C4:C5: 1.383
C5:C6: 1.401
C6-C7: 1.478
C7:C8: 1.398
C8:C9: 1.390
C9:C10: 1.391
C10:C11: 1.391
C11:C12: 1.389
C6:C13: 1.392
C13:C14: 1.394
C14:C3: 1.391
C12:C7: 1.398
C1-H15: 1.091
C1-H16: 1.085
C1-H17: 1.091
C4-H18: 1.081
C5-H19: 1.082
C8-H20: 1.082
C9-H21: 1.081
C10-H22: 1.081
C11-H23: 1.081
C12-H24: 1.082
C13-H25: 1.082
C14-H26: 1.079

angle: value (degrees)
C1-O2-C3: 116.8
O2-C3-C4: 115.9
O2-C3-C14: 124.5
C4-C3-C14: 119.6
C3-C4-C5: 120.1
C4-C5-C6: 121.3
C5-C6-C7: 121.0
C5-C6-C13: 117.8
C7-C6-C13: 121.2
C6-C7-C8: 120.9
C6-C7-C12: 120.7
C8-C7-C12: 118.4
C7-C8-C9: 120.8
C8-C9-C10: 120.2

C[S@@](=O)c1ccccc1:

bond: length (Å)
C1-S2: 1.800
S2=O3: 1.481
S2-C4: 1.791
C4:C5: 1.391
C5:C6: 1.389
C6:C7: 1.393
C7:C8: 1.390
C8:C9: 1.392
C9:C4: 1.387
C1-H10: 1.088
C1-H11: 1.087
C1-H12: 1.088
C5-H13: 1.083
C6-H14: 1.081
C7-H15: 1.080
C8-H16: 1.081
C9-H17: 1.081

angle: value (degrees)
C1-S2-O3: 106.2
C1-S2-C4: 96.0
O3-S2-C4: 107.1
S2-C4-C5: 120.4
S2-C4-C9: 118.2
C5-C4-C9: 121.4
C4-C5-C6: 119.1
C5-C6-C7: 120.0
C6-C7-C8: 120.2
C7-C8-C9: 120.2
C8-C9-C4: 119.0